Calculated positions (Å) and forces (eV/Å, ±0.009), a distorted molecule. Atoms in the order of the SMILES, hydrogens last

## CC(C)CC=C=CO

Energy above the relaxed shape: 8.239 eV

atom	x (Å)	y (Å)	z (Å)	Fx (eV/Å)	Fy (eV/Å)	Fz (eV/Å)
C1	2.258	-0.537	-1.449	-4.443	-4.887	-4.114
C2	0.765	-0.645	-1.037	-2.870	0.934	-0.786
C3	-0.370	0.361	-1.809	34.375	-2.258	-6.003
C4	0.704	-0.397	0.420	-4.372	2.021	1.329
C5	-0.794	-0.553	0.877	-1.117	-0.974	1.704
C6	-1.499	0.360	1.590	6.100	-7.420	-5.166
C7	-2.132	1.140	2.251	-6.519	8.540	0.342
O8	-2.178	1.426	3.568	-8.618	10.107	-6.795
H9	2.044	-0.866	-2.651	1.925	0.868	2.999
H10	2.682	0.366	-1.338	1.237	3.239	0.212
H11	2.750	-1.300	-0.833	0.231	0.099	-0.731
H12	0.218	-1.596	-1.304	1.596	0.186	0.596
H13	-0.117	0.198	-2.966	-0.801	0.100	2.279
H14	0.310	1.375	-1.664	-2.298	-1.766	-0.302
H15	-1.129	0.491	-1.723	-27.794	3.801	4.421
H16	0.838	0.670	0.780	0.849	-1.093	-0.869
H17	1.254	-1.087	0.982	1.125	-0.846	0.850
H18	-1.304	-1.603	0.816	1.026	1.897	-0.293
H19	-2.817	1.966	1.462	1.729	-2.234	2.926
H20	-1.726	0.880	3.934	8.639	-10.313	7.402